# Calculated reaction thermochemistry (isolated molecules, 298.15 K, from a machine-learned potential, ±4 kJ/mol)

reaction: type | ΔH (kJ/mol) | Gibbs energy of reaction (kJ/mol)
- COS(=O)(=O)c1cccc(-c2ccc(C)cc2)c1 + ClCl ⇌ COS(=O)(=O)c1cccc(-c2ccc(CCl)cc2)c1 + Cl: chlorination of a saturated carbon | -109 | -105
- COS(=O)(=O)c1cccc(-c2ccc(C)cc2)c1 + O[N+](=O)[O-] ⇌ COS(=O)(=O)c1ccc([N+](=O)[O-])c(-c2ccc(C)cc2)c1 + O: nitration of the aromatic ring with nitric acid | -97 | -93
- COS(=O)(=O)c1cccc(-c2ccc(C)cc2)c1 + ClCl ⇌ Cc1ccc(-c2cccc(S(=O)(=O)OCCl)c2)cc1 + Cl: chlorination of a saturated carbon | -117 | -112
- COS(=O)(=O)c1cccc(-c2ccc(C)cc2)c1 + O[N+](=O)[O-] ⇌ COS(=O)(=O)c1cc(-c2ccc(C)cc2)cc([N+](=O)[O-])c1 + O: nitration of the aromatic ring with nitric acid | -115 | -110
- CC(C)(C)c1cnccc1C(N)=O + ClCl ⇌ CC(C)(C)c1cncc(Cl)c1C(N)=O + Cl: chlorination of the aromatic ring | -114 | -110
- CC(C)(C)c1cnccc1C(N)=O + O[N+](=O)[O-] ⇌ CC(C)(C)c1cnc([N+](=O)[O-])cc1C(N)=O + O: nitration of the aromatic ring with nitric acid | -120 | -115
- CC(C)(C)c1cnccc1C(N)=O + C ⇌ CC + CC(C)c1cnccc1C(N)=O: exchange of groups with methane | 4 | -4
- CC(C)(C)c1cnccc1C(N)=O + O ⇌ CC(C)(C)c1cnccc1C(=O)O + N: hydrolysis of the C(=O)-N bond | 11 | 12
- NCNS(=O)(=O)CN + ClCl ⇌ NCS(=O)(=O)NC(N)Cl + Cl: chlorination of a saturated carbon | -138 | -135
- NCNS(=O)(=O)CN + ClCl ⇌ NCNS(=O)(=O)C(N)Cl + Cl: chlorination of a saturated carbon | -120 | -117
- CC(=O)Cc1cccc(C=CC2CC2)c1 + C=CC=C ⇌ CC(=O)Cc1cccc(C2CC=CCC2C2CC2)c1: Diels-Alder reaction with 1,3-butadiene | -161 | -95
- CC(=O)Cc1cccc(C=CC2CC2)c1 + CN ⇌ CN=C(C)Cc1cccc(C=CC2CC2)c1 + O: imine formation with methylamine | -3 | 2
- CC(=O)Cc1cccc(C=CC2CC2)c1 + Br ⇌ CC(=O)Cc1cccc(CC(Br)C2CC2)c1: addition of hydrogen bromide to the C=C bond | -70 | -22
- CC(=O)Cc1cccc(C=CC2CC2)c1 + [H][H] ⇌ CC(=O)Cc1cccc(C=CC(C)C)c1: opening of the three-membered ring with hydrogen | -158 | -125
- CSc1ccc2cccc(C=O)c2c1 + OO ⇌ CS(=O)c1ccc2cccc(C=O)c2c1 + O: oxidation of the sulfur atom with hydrogen peroxide | -205 | -200
- CSc1ccc2cccc(C=O)c2c1 + O[N+](=O)[O-] ⇌ CSc1cc([N+](=O)[O-])c2cccc(C=O)c2c1 + O: nitration of the aromatic ring with nitric acid | -107 | -101
- CSc1ccc2cccc(C=O)c2c1 + C#N ⇌ CSc1ccc2cccc(C(O)C#N)c2c1: addition of hydrogen cyanide to the carbonyl group | -38 | 8
- CSc1ccc2cccc(C=O)c2c1 + OO ⇌ CSc1ccc2cccc(C(=O)O)c2c1 + O: oxidation of the C(=O)-H group with hydrogen peroxide | -358 | -352
- C#CCC(=O)OCS(C)(=O)=O + O ⇌ C#CCC(=O)O + CS(=O)(=O)CO: hydrolysis of the C(=O)-O bond | -3 | -11
- C#CCC(=O)OCS(C)(=O)=O + [H][H] ⇌ C=CCC(=O)OCS(C)(=O)=O: hydrogenation of the C#C bond to C=C | -180 | -143
- C#CCC(=O)OCS(C)(=O)=O + ClCl ⇌ C#CCC(=O)OCS(=O)(=O)CCl + Cl: chlorination of a saturated carbon | -97 | -93
- C#CCC(=O)OCS(C)(=O)=O + C ⇌ C#CC + CC(=O)OCS(C)(=O)=O: exchange of groups with methane | -8 | -15